# Computed electron affinities of radicals (isolated molecules, 298.15 K, ±0.5 kcal/mol)

radical: anion, electron affinity (kcal/mol)
- C#Cc1ccc(C([O])=O)nc1: C#Cc1ccc(C(=O)[O-])nc1, 85.4
- [C]#Cc1ccc(C(=O)O)nc1: [C-]#Cc1ccc(C(=O)O)nc1, 90.8